**Fish of single atoms of O and Si, Si9O6, calculated**

Start (Å):
O 4.46 -0.06 0.07
O 3.08 0.74 -0.01
Si 1.70 1.43 -0.07
O 0.21 2.21 -0.10
Si -1.09 1.42 -0.01
Si -2.19 0.40 0.04
Si -3.41 -0.70 -0.11
Si -4.51 -1.58 0.04
O -4.61 -0.07 0.01
Si -4.51 1.74 0.05
O -3.37 0.60 -0.07
Si -0.87 -1.39 -0.10
O 0.19 -2.13 -0.06
Si 1.66 -1.35 0.01
Si 3.08 -0.64 0.06

Relaxed: Si9O6
Energy released: 1894 kcal/mol, ±2%

Relaxed positions (Å):
O (1.69, -0.41, 3.35); O (1.85, 0.30, 0.64); Si (1.02, 0.45, -0.78); O (1.32, 1.91, -1.49); Si (-0.17, 2.67, -1.52); Si (-1.40, 0.80, -0.46); Si (-2.01, -0.51, -2.37); Si (-2.77, -1.28, -0.27); O (-3.98, -0.55, 0.56); Si (-4.03, 1.06, 1.02); O (-2.55, 1.58, 0.51); Si (0.23, -1.49, -1.87); O (0.17, -2.17, -0.29); Si (-0.71, -1.29, 0.78); Si (1.16, -0.45, 1.94)